**Proton affinities of O=[N+]([O-])c1nccnn1, calculated (isolated molecules, 298.15 K, machine-learned potential, ±2 kJ/mol)**

ion formed,atom,proton affinity (kJ/mol)
O=[N+]([O-])c1nccn[nH+]1,N,815.2
O=[N+]([O-])c1ncc[nH+]n1,N,796.8
O=[N+]([O-])c1nncc[nH+]1,N,776.3